Calculated bond lengths and angles (isolated molecules, atoms numbered as in the SMILES, hydrogens last)

CN(C)c1ccc2cc(C=O)oc2c1:

bond	length (Å)
C1-N2	1.450
N2-C3	1.447
N2-C4	1.385
C4:C5	1.424
C5:C6	1.378
C6:C7	1.401
C7:C8	1.429
C8:C9	1.360
C9-C10	1.455
C10=O11	1.213
C9:O12	1.379
O12:C13	1.358
C13:C14	1.385
C14:C4	1.400
C13:C7	1.397

angle	value (degrees)
C1-N2-C3	116.1
C1-N2-C4	118.4
C3-N2-C4	117.6
N2-C4-C5	120.1
N2-C4-C14	120.9
C5-C4-C14	119.1
C4-C5-C6	122.2
C5-C6-C7	119.1
C6-C7-C8	136.4
C6-C7-C13	117.8
C8-C7-C13	105.8
C7-C8-C9	106.0
C8-C9-C10	132.1
C8-C9-O12	111.7

N#CCc1cccc([C@H]2CO2)c1:

bond	length (Å)
N1#C2	1.156
C2-C3	1.461
C3-C4	1.515
C4:C5	1.390
C5:C6	1.392
C6:C7	1.387
C7:C8	1.394
C8-C9	1.484
C9-C10	1.467
C10-O11	1.427
C8:C12	1.390
C12:C4	1.393
O11-C9	1.427

angle	value (degrees)
N1-C2-C3	179.3
C2-C3-C4	113.8
C3-C4-C5	122.4
C3-C4-C12	118.0
C5-C4-C12	119.6
C4-C5-C6	119.9
C5-C6-C7	120.3
C6-C7-C8	120.0
C7-C8-C9	119.8
C7-C8-C12	119.5
C9-C8-C12	120.7
C8-C9-C10	121.4
C8-C9-O11	116.9
C10-C9-O11	59.1

CC(=O)Nc1cnnnc1/N=C/[C@]12CCNCS[C@@H]1CCSC2:

bond	length (Å)
C1-C2	1.507
C2=O3	1.212
C2-N4	1.378
N4-C5	1.383
C5:C6	1.386
C6:N7	1.341
N7:N8	1.313
N8:N9	1.329
N9:C10	1.324
C10-N11	1.403
N11=C12	1.274
C12-C13	1.502
C13-C14	1.548
C14-C15	1.539
C15-N16	1.455
N16-C17	1.431
C17-S18	1.836
S18-C19	1.811
C19-C20	1.535
C20-C21	1.533
C21-S22	1.807
S22-C23	1.823
C10:C5	1.399
C19-C13	1.544
C23-C13	1.533

angle	value (degrees)
C1-C2-O3	123.2
C1-C2-N4	114.2
O3-C2-N4	122.6
C2-N4-C5	126.8
N4-C5-C6	127.7
N4-C5-C10	117.8
C6-C5-C10	114.4
C5-C6-N7	121.2
C6-N7-N8	121.2
N7-N8-N9	120.7
N8-N9-C10	120.0
N9-C10-N11	120.6
N9-C10-C5	122.5
N11-C10-C5	116.9

C(/C=C/[C@H]1CO1)=N/[C@@H]1CO1:

bond	length (Å)
C1-C2	1.462
C2=C3	1.340
C3-C4	1.469
C4-C5	1.467
C5-O6	1.424
C1=N7	1.277
N7-C8	1.414
C8-C9	1.457
C9-O10	1.438
O6-C4	1.436
O10-C8	1.433

angle	value (degrees)
C2-C1-N7	130.1
C1-C2-C3	119.5
C2-C3-C4	123.4
C3-C4-C5	120.7
C3-C4-O6	115.6
C5-C4-O6	58.7
C4-C5-O6	59.6
C5-O6-C4	61.7
C1-N7-C8	122.6
N7-C8-C9	120.6
N7-C8-O10	122.2
C9-C8-O10	59.7
C8-C9-O10	59.3
C9-O10-C8	61.0

C(=C/[C@H]1CO1)/C=N/[C@H]1CO1:

bond	length (Å)
C1=C2	1.342
C2-C3	1.472
C3-C4	1.467
C4-O5	1.423
C1-C6	1.455
C6=N7	1.278
N7-C8	1.418
C8-C9	1.459
C9-O10	1.437
O5-C3	1.437
O10-C8	1.427

angle	value (degrees)
C2-C1-C6	125.0
C1-C2-C3	126.4
C2-C3-C4	119.8
C2-C3-O5	114.8
C4-C3-O5	58.7
C3-C4-O5	59.6
C4-O5-C3	61.7
C1-C6-N7	119.8
C6-N7-C8	117.4
N7-C8-C9	120.8
N7-C8-O10	120.1
C9-C8-O10	59.7
C8-C9-O10	59.0
C9-O10-C8	61.3